A distorted molecule, calculated positions (Å) and forces (eV/Å, ±0.009). Atoms in the order of the SMILES, hydrogens last

# CC(C)/C=C/C=C\C=C/c1ccncc1

Energy above the relaxed shape: 0.65 eV

atom  x (Å)  y (Å)  z (Å)  Fx (eV/Å)  Fy (eV/Å)  Fz (eV/Å)
C1    -3.50  -1.17  3.45   -0.01      -0.04      0.00
C2    -2.58  -1.99  2.54   0.05       0.01       0.01
C3    -3.18  -3.36  2.26   -0.01      0.00       -0.03
C4    -2.33  -1.25  1.26   -0.08      0.00       -0.03
C5    -1.13  -0.85  0.82   0.44       0.15       -0.16
C6    -0.94  -0.14  -0.43  1.51       1.34       -2.02
C7    0.24   0.35   -1.05  -0.61      -5.50      9.29
C8    1.54   0.05   -0.34  -0.71      0.96       -1.61
C9    2.71   0.58   -0.74  0.09       -0.12      0.19
C10   2.92   1.58   -1.78  0.01       -0.03      0.01
C11   2.06   2.66   -2.00  0.00       0.01       0.01
C12   2.36   3.57   -3.01  0.03       -0.01      -0.02
N13   3.43   3.50   -3.80  -0.01      -0.01      0.01
C14   4.27   2.48   -3.57  0.00       0.03       -0.03
C15   4.06   1.52   -2.59  0.01       -0.03      0.01
H16   -4.46  -1.01  2.97   -0.01      0.01       -0.01
H17   -3.68  -1.70  4.39   0.01       0.00       -0.01
H18   -3.07  -0.20  3.68   0.01       0.04       0.01
H19   -1.62  -2.12  3.04   -0.02      0.00       0.00
H20   -3.36  -3.90  3.20   0.00       0.00       0.01
H21   -4.14  -3.26  1.75   0.00       0.00       0.00
H22   -2.52  -3.97  1.64   0.00       0.01       0.01
H23   -3.21  -1.04  0.65   0.01       0.00       -0.01
H24   -0.26  -1.06  1.44   0.00       -0.01      0.02
H25   -1.84  0.07   -0.99  -0.23      -0.08      0.10
H26   0.22   0.82   -1.87  -0.18      3.18       -5.64
H27   1.58   -0.67  0.47   -0.33      0.05       -0.14
H28   3.61   0.21   -0.26  0.06       0.03       0.02
H29   1.19   2.80   -1.39  0.01       0.00       0.00
H30   1.70   4.41   -3.19  -0.01      0.01       0.00
H31   5.14   2.43   -4.21  0.00       0.00       0.00
H32   4.78   0.72   -2.46  0.00       0.01       0.00